Computed conformers (isolated molecules, atoms numbered as in the SMILES, hydrogens last, ±0.1 kcal/mol):

CCOc1ccc(COc2[nH]nc3ccccc23)cc1:

| conformer | shape | ΔE (kcal/mol) |
| --- | --- | --- |
| 1 | C1-C2-O3-C4 -180°; C2-O3-C4-C5 180°; C6-C7-C8-O9 -95°; C7-C8-O9-C10 63°; C8-O9-C10-N11 -108° | 0.00 |
| 2 | C1-C2-O3-C4 -179°; C2-O3-C4-C5 178°; C6-C7-C8-O9 -77°; C7-C8-O9-C10 -67°; C8-O9-C10-N11 -97° | 0.04 |
| 3 | C1-C2-O3-C4 178°; C2-O3-C4-C5 -179°; C6-C7-C8-O9 -46°; C7-C8-O9-C10 -75°; C8-O9-C10-N11 39° | 1.07 |
| 4 | C1-C2-O3-C4 -179°; C2-O3-C4-C5 0°; C6-C7-C8-O9 -14°; C7-C8-O9-C10 -78°; C8-O9-C10-N11 -175° | 1.09 |
| 5 | C1-C2-O3-C4 180°; C2-O3-C4-C5 1°; C6-C7-C8-O9 105°; C7-C8-O9-C10 172°; C8-O9-C10-N11 -172° | 1.26 |

COC/C=C/C=O:

| conformer | shape | ΔE (kcal/mol) |
| --- | --- | --- |
| 1 | C1-O2-C3-C4 180°; O2-C3-C4-C5 0°; C4-C5-C6-O7 180° | 0.00 |
| 2 | C1-O2-C3-C4 83°; O2-C3-C4-C5 7°; C4-C5-C6-O7 179° | 0.71 |
| 3 | C1-O2-C3-C4 -177°; O2-C3-C4-C5 -134°; C4-C5-C6-O7 179° | 0.83 |
| 4 | C1-O2-C3-C4 180°; O2-C3-C4-C5 0°; C4-C5-C6-O7 -1° | 1.57 |
| 5 | C1-O2-C3-C4 -82°; O2-C3-C4-C5 -130°; C4-C5-C6-O7 179° | 2.21 |

[SiH3][C@H]1O[C@H]1Oc1ccccc1:

| conformer | shape | ΔE (kcal/mol) |
| --- | --- | --- |
| 1 | O3-C4-O5-C6 -83°; C4-O5-C6-C7 20° | 0.00 |
| 2 | O3-C4-O5-C6 155°; C4-O5-C6-C7 176° | 1.61 |

COc1ccc(N[C@H]([SiH3])C(=O)O)cc1:

| conformer | shape | ΔE (kcal/mol) |
| --- | --- | --- |
| 1 | C1-O2-C3-C4 -1°; C5-C6-N7-C8 18°; C6-N7-C8-Si9 -172°; N7-C8-C10-O11 27°; C8-C10-O12-H25 -176° | 0.00 |
| 2 | C1-O2-C3-C4 -179°; C5-C6-N7-C8 154°; C6-N7-C8-Si9 -149°; N7-C8-C10-O11 -166°; C8-C10-O12-H25 -4° | 0.09 |
| 3 | C1-O2-C3-C4 1°; C5-C6-N7-C8 21°; C6-N7-C8-Si9 -96°; N7-C8-C10-O11 1°; C8-C10-O12-H25 -179°; hydrogen bond N7-H···O11 2.17 Å | 0.11 |
| 4 | C1-O2-C3-C4 -180°; C5-C6-N7-C8 22°; C6-N7-C8-Si9 -172°; N7-C8-C10-O11 27°; C8-C10-O12-H25 -177° | 0.25 |
| 5 | C1-O2-C3-C4 180°; C5-C6-N7-C8 -31°; C6-N7-C8-Si9 -148°; N7-C8-C10-O11 -167°; C8-C10-O12-H25 -4° | 0.43 |

CO[C@H]1CC(=O)N(S)C1:

| conformer | shape | ΔE (kcal/mol) |
| --- | --- | --- |
| 1 | C1-O2-C3-C4 70°; C5-N7-S8-H16 3° | 0.00 |
| 2 | C1-O2-C3-C4 168°; C5-N7-S8-H16 -4° | 0.17 |
| 3 | C1-O2-C3-C4 -59°; C5-N7-S8-H16 0° | 0.95 |
| 4 | C1-O2-C3-C4 -48°; C5-N7-S8-H16 83° | 1.58 |

C=C[C@H](O/C=C/c1ccco1)C1CCC1:

| conformer | shape | ΔE (kcal/mol) |
| --- | --- | --- |
| 1 | C1-C2-C3-O4 6°; C2-C3-O4-C5 78°; C3-O4-C5-C6 -178°; C5-C6-C7-C8 180°; C2-C3-C12-C13 69° | 0.00 |
| 2 | C1-C2-C3-O4 -125°; C2-C3-O4-C5 69°; C3-O4-C5-C6 180°; C5-C6-C7-C8 -180°; C2-C3-C12-C13 -68° | 0.00 |
| 3 | C1-C2-C3-O4 -136°; C2-C3-O4-C5 77°; C3-O4-C5-C6 -3°; C5-C6-C7-C8 176°; C2-C3-C12-C13 -73° | 0.11 |
| 4 | C1-C2-C3-O4 -125°; C2-C3-O4-C5 69°; C3-O4-C5-C6 177°; C5-C6-C7-C8 180°; C2-C3-C12-C13 -172° | 0.49 |